## Electron affinities of radicals (calculated, isolated molecules, 298.15 K, machine-learned potential, ±2 kJ/mol)

{"radical": "COC(=O)[CH]C=NCC=O", "anion": "COC(=O)[CH-]C=NCC=O", "electron_affinity_kj_per_mol": 247}
{"radical": "COC(=O)CC=N[CH]C=O", "anion": "COC(=O)CC=N[CH-]C=O", "electron_affinity_kj_per_mol": 203}
{"radical": "COC(=O)[CH]C=NCCO", "anion": "COC(=O)[CH-]C=NCCO", "electron_affinity_kj_per_mol": 249}
{"radical": "COC(=O)CC=NCC[O]", "anion": "COC(=O)CC=NCC[O-]", "electron_affinity_kj_per_mol": 219}